Calculated tautomers (gas phase, 298.15 K, ±0.7 kcal/mol)

tautomer A	tautomer B	ΔH (A to B) (kcal/mol)	ΔG (A to B) (kcal/mol)
C=C(O)Nc1cccc(C=CCCO)c1	CC(=O)Nc1cccc(C=CCCO)c1	-25.6	-26.4
CC(O)=Nc1cccc(C=CCCO)c1	CC(=O)Nc1cccc(C=CCCO)c1	-9.7	-10.2
C=C(O)Nc1cccc(C=CCOC(=C)O)c1	CC(=O)Nc1cccc(C=CCOC(C)=O)c1	-50.3	-51.5
C=C(O)OCC=Cc1cccc(N=C(C)O)c1	CC(=O)Nc1cccc(C=CCOC(C)=O)c1	-36.5	-37.5
C=C(O)OCC=Cc1cccc(NC(C)=O)c1	CC(=O)Nc1cccc(C=CCOC(C)=O)c1	-25.7	-26.2
C=C(O)Nc1cccc(C=CCOC(C)=O)c1	CC(=O)Nc1cccc(C=CCOC(C)=O)c1	-24.2	-24.7
CC(O)=Nc1cccc(C=CCS(C)(=O)=O)c1	CC(=O)Nc1cccc(C=CCS(C)(=O)=O)c1	-10.0	-10.6
C=C(O)Nc1cccc(C=CCS(C)(=O)=O)c1	CC(=O)Nc1cccc(C=CCS(C)(=O)=O)c1	-24.4	-25.0
C=C(O)Nc1cccc(C=CC[N+](=O)[O-])c1	CC(=O)Nc1cccc(C=CC[N+](=O)[O-])c1	-24.2	-24.8
CC(O)=Nc1cccc(C=CC[N+](=O)[O-])c1	CC(=O)Nc1cccc(C=CC[N+](=O)[O-])c1	-9.9	-10.4
CC(O)=Nc1cccc(C=CC=[N+]([O-])O)c1	CC(=O)Nc1cccc(C=CC[N+](=O)[O-])c1	-15.8	-16.6
CC(=O)Nc1cccc(C=CC=[N+]([O-])O)c1	CC(=O)Nc1cccc(C=CC[N+](=O)[O-])c1	-5.3	-5.4
C=C(O)OCC=Cc1cccc(C(C)(C)C)c1	CC(=O)OCC=Cc1cccc(C(C)(C)C)c1	-26.0	-26.4
C=C(O)OCC=Cc1cccc(C(=C)O)c1	CC(=O)OCC=Cc1cccc(C(C)=O)c1	-38.1	-38.7
C=C(O)c1cccc(C=CCOC(C)=O)c1	CC(=O)OCC=Cc1cccc(C(C)=O)c1	-12.2	-12.3
C=C(O)OCC=Cc1cccc(C(C)=O)c1	CC(=O)OCC=Cc1cccc(C(C)=O)c1	-25.9	-26.2
C=C(O)OCC=Cc1cccc(C(C)C)c1	CC(=O)OCC=Cc1cccc(C(C)C)c1	-26.0	-26.4
C=C(O)OCC=Cc1cccc(C(F)(F)F)c1	CC(=O)OCC=Cc1cccc(C(F)(F)F)c1	-26.2	-26.7
C=C(O)OCC=Cc1cccc(C(=N)O)c1	CC(=O)OCC=Cc1cccc(C(N)=O)c1	-38.7	-38.5
C=C(O)OCC=Cc1cccc(C(N)=O)c1	CC(=O)OCC=Cc1cccc(C(N)=O)c1	-27.2	-26.8
CC(=O)OCC=Cc1cccc(C(=N)O)c1	CC(=O)OCC=Cc1cccc(C(N)=O)c1	-13.1	-12.2
C=C(O)OCC=Cc1cccc(CN)c1	CC(=O)OCC=Cc1cccc(CN)c1	-26.3	-25.2
C=C(O)OCC=Cc1cccc(CO)c1	CC(=O)OCC=Cc1cccc(CO)c1	-26.1	-26.6
C=C(O)OCC=Cc1cccc(Cl)c1	CC(=O)OCC=Cc1cccc(Cl)c1	-26.0	-26.5